**Geometry (computed, isolated molecules, Å, at the energy minimum)**

24
C8H13NO2
H 2.28 -0.17 1.15
H -1.63 1.00 -0.13
H 1.21 -1.31 -1.16
N -1.54 -1.04 0.20
H -1.35 -4.15 0.54
O -0.38 -2.36 -1.23
O 1.86 -0.72 -0.75
H -0.58 0.10 -1.23
C -1.25 -2.24 -0.37
H -2.53 -3.88 -0.74
H 2.28 4.19 -1.37
C -2.04 -3.42 0.12
C -0.90 0.20 -0.19
H -2.79 -3.16 0.86
H 1.06 -1.44 1.02
C 0.81 1.88 0.29
H -0.00 0.58 1.72
C 1.68 4.28 -0.46
C 1.42 -0.51 0.57
H 0.85 4.95 -0.67
H -2.26 -1.02 0.90
C 0.32 0.55 0.67
H 2.29 4.73 0.31
C 1.19 2.97 -0.05

Structure: CC#C[C@H](CO)CNC(C)=O

27
C12H14O
C -2.45 1.94 1.94
C 1.39 0.16 -0.30
H -1.32 0.19 2.45
C 3.16 -1.82 -0.53
H 4.95 -2.63 -1.30
O -1.81 -1.86 -0.46
H -2.38 3.48 -1.07
C -2.15 2.76 -0.30
H -2.42 -1.14 -0.28
C -0.94 0.79 0.44
C -1.55 0.91 1.68
H -3.44 3.67 1.15
C -0.58 -1.30 -0.88
C 0.01 -0.35 0.16
H -0.80 1.65 -1.53
C 2.37 -0.91 -0.44
C -2.75 2.87 0.96
H -2.91 2.02 2.92
C 4.12 -2.92 -0.65
H 4.52 -3.18 0.32
H 0.09 -2.14 -1.04
H 1.75 0.90 0.41
H 3.65 -3.80 -1.08
H 1.29 0.68 -1.26
H -0.70 -0.77 -1.83
C -1.25 1.73 -0.55
H 0.15 -0.92 1.08

Structure: CC#CC[C@H](CO)c1ccccc1